# Calculated bonds broken and formed (gas phase, 298.15 K, bond dissociation enthalpies in kcal/mol, machine-learned potential, ±0.5 kcal/mol)

CC(=O)OCC(=N)O + Cl (hydrogen chloride) → CC(=O)OCCl + N=CO
Broken: C-C in CC(=O)OCC(=N)O 93.5, Cl-H in Cl (hydrogen chloride) 103.0
Formed: C-Cl in CC(=O)OCCl 80.9, C-H in N=CO 102.3
ΔH = 196.5 - 183.2 = 13.3 kcal/mol

CC(=O)OCC(=N)c1ccc(Cl)cc1 + Cl (hydrogen chloride) → N=C(CCl)c1ccc(Cl)cc1 + CC(=O)O (acetic acid)
Broken: C-O in CC(=O)OCC(=N)c1ccc(Cl)cc1 79.3, Cl-H in Cl (hydrogen chloride) 103.0
Formed: C-Cl in N=C(CCl)c1ccc(Cl)cc1 74.6, O-H in CC(=O)O (acetic acid) 109.3
ΔH = 182.3 - 183.9 = -1.6 kcal/mol

CC(=O)OCC=N + F (hydrogen fluoride) → CC(=O)OCF + C=N
Broken: C-C in CC(=O)OCC=N 87.1, F-H in F (hydrogen fluoride) 136.3
Formed: C-F in CC(=O)OCF 115.0, C-H in C=N 95.9
ΔH = 223.4 - 210.9 = 12.5 kcal/mol